Relaxed molecules, calculated positions (Å). Atoms in no particular order

atom  x (Å)   y (Å)   z (Å)
Cl1   -1.179  -1.668  -1.660
C2    -1.011  0.839   0.303
H3    -0.297  -2.553  0.328
N4    -0.174  1.807   -0.216
H5    -0.008  -0.472  1.615
C6    1.124   1.388   -0.458
H7    -1.856  -1.728  0.583
H8    -0.480  2.749   -0.403
O9    2.020   2.078   -0.856
Br10  2.709   -0.597  0.858
C11   -0.168  -0.410  0.536
O12   -2.179  0.975   0.552
H13   1.234   -0.632  -1.115
C14   1.151   -0.109  -0.166
C15   -0.885  -1.669  0.101

Bonds of each atom but hydrogen, with their lengths:
Cl1: C15 1.785
C2: N4 1.381, C11 1.525, O12 1.202
N4: C2 1.381, C6 1.385, H8 1.008
C6: N4 1.385, O9 1.199, C14 1.525
O9: C6 1.199
Br10: C14 1.927
C11: C2 1.525, H5 1.093, C14 1.524, C15 1.513
O12: C2 1.202
C14: C6 1.525, Br10 1.927, C11 1.524, H13 1.087
C15: Cl1 1.785, H3 1.086, H7 1.086, C11 1.513

Double bonds: C2=O12, C6=O9

C11 [C@@H]: H5, C15, C14 clockwise seen from C2

SMILES: O=C1NC(=O)[C@@H](CCl)[C@@H]1Br

Atoms in the order of the SMILES: O9, C6, N4, C2, O12, C11, C15, Cl1, C14, Br10

---

atom  x (Å)   y (Å)   z (Å)
C1    0.276   0.534   2.059
H2    0.151   -0.262  2.783
C3    2.116   1.128   -2.340
H4    2.391   0.937   0.515
F5    -3.720  -2.873  -1.543
H6    -0.944  2.266   1.422
H7    1.493   2.384   1.914
H8    2.426   0.815   -3.336
H9    -0.905  0.617   -1.589
H10   1.201   1.814   3.616
H11   1.163   1.650   -2.428
C12   0.884   1.799   2.585
C13   -0.593  1.741   2.298
H14   -1.280  1.722   3.130
H15   2.955   -0.590  -1.367
C16   -0.604  -0.712  0.065
C17   1.639   0.350   -0.004
H18   -2.785  -0.695  -2.563
C19   -2.290  -1.014  -1.658
H20   -2.469  -3.519  0.618
H21   2.850   1.844   -1.969
C22   0.509   0.072   0.660
C23   -2.706  -2.166  -1.017
H24   -0.592  -2.218  1.597
C25   -1.066  -1.875  0.687
C26   1.994   -0.068  -1.397
C27   -1.238  -0.291  -1.106
H28   1.262   -0.775  -1.782
C29   -2.114  -2.612  0.150

Bonds of each atom but hydrogen, with their lengths:
C1: H2 1.083, C12 1.499, C13 1.506, C22 1.492
C3: H8 1.089, H11 1.090, H21 1.090, C26 1.528
F5: C23 1.343
C12: C1 1.499, H7 1.079, H10 1.079, C13 1.506
C13: C1 1.506, H6 1.080, C12 1.506, H14 1.079
C16: C22 1.486, C25 1.397, C27 1.397
C17: H4 1.086, C22 1.340, C26 1.497
C19: H18 1.080, C23 1.382, C27 1.391
C22: C1 1.492, C16 1.486, C17 1.340
C23: F5 1.343, C19 1.382, C29 1.382
C25: C16 1.397, H24 1.082, C29 1.389
C26: C3 1.528, H15 1.094, C17 1.497, H28 1.088
C27: H9 1.081, C16 1.397, C19 1.391
C29: H20 1.081, C23 1.382, C25 1.389

Double bond: C17=C22
Aromatic bonds: C16:C25, C16:C27, C19:C23, C19:C27, C23:C29, C25:C29

C17=C22 Z: C26 and C16 on the same side

SMILES: CC/C=C(\c1ccc(F)cc1)C1CC1

Atoms in the order of the SMILES: C3, C26, C17, C22, C16, C27, C19, C23, F5, C29, C25, C1, C13, C12

---

atom  x (Å)   y (Å)   z (Å)
O1    -2.218  2.144   -1.640
H2    0.424   -0.573  1.186
H3    2.574   -3.687  2.292
H4    2.693   0.621   1.038
H5    3.881   -0.862  -0.548
H6    -1.902  0.030   0.669
H7    2.330   1.031   -0.633
N8    -1.588  0.670   -0.039
C9    2.643   -2.932  1.549
C10   -2.524  1.359   -0.766
H11   0.015   1.506   -1.049
C12   2.177   0.278   0.139
H13   2.349   -1.380  -1.234
C14   -3.958  1.050   -0.419
C15   2.829   -1.036  -0.318
C16   -0.218  0.799   -0.266
H17   -4.524  1.977   -0.428
C18   0.715   0.130   0.411
H19   -4.367  0.398   -1.189
H20   -4.066  0.563   0.547
C21   2.734   -2.086  0.695

Bonds of each atom but hydrogen, with their lengths:
O1: C10 1.214
N8: H6 1.005, C10 1.371, C16 1.395
C9: H3 1.062, C21 1.206
C10: O1 1.214, N8 1.371, C14 1.507
C12: H4 1.092, H7 1.089, C15 1.536, C18 1.494
C14: C10 1.507, H17 1.086, H19 1.089, H20 1.087
C15: H5 1.091, C12 1.536, H13 1.090, C21 1.462
C16: N8 1.395, H11 1.080, C18 1.333
C18: H2 1.086, C12 1.494, C16 1.333
C21: C9 1.206, C15 1.462

Double bonds: O1=C10, C16=C18
Triple bond: C9#C21

C18=C16 E: C12 and N8 on opposite sides

SMILES: C#CCC/C=C/NC(C)=O

Atoms in the order of the SMILES: C9, C21, C15, C12, C18, C16, N8, C10, C14, O1

---

atom  x (Å)   y (Å)   z (Å)
C1    -0.494  -0.745  -0.760
S2    -0.592  -1.093  1.962
H3    1.925   -0.064  0.839
S4    0.901   0.263   -1.328
H5    -2.885  2.865   0.633
C6    -0.948  -0.281  0.593
H7    -1.279  -0.594  -1.500
C8    -1.681  0.941   0.622
H9    2.328   -1.379  -0.292
C10   2.174   -0.306  -0.191
C11   -2.324  1.964   0.617
H12   -0.206  -1.792  -0.723
H13   3.085   0.217   -0.471

Bonds of each atom but hydrogen, with their lengths:
C1: S4 1.812, C6 1.501, H7 1.089, H12 1.087
S2: C6 1.631
S4: C1 1.812, C10 1.799
C6: C1 1.501, S2 1.631, C8 1.425
C8: C6 1.425, C11 1.208
C10: H3 1.087, S4 1.799, H9 1.089, H13 1.087
C11: H5 1.061, C8 1.208

Double bond: S2=C6
Triple bond: C8#C11

SMILES: C#CC(=S)CSC

Atoms in the order of the SMILES: C11, C8, C6, S2, C1, S4, C10